# Conformers (calculated, gas phase, atoms numbered as in the SMILES, hydrogens last, ±0.1 kcal/mol)

## O=C(O)c1ccncc1[N+](=O)[O-]

{"conformer": "1", "shape": "O1-C2-O3-H13 -5°; O1-C2-C4-C5 -50°; C8-C9-N10-O11 -33°", "delta_e_kcal_per_mol": 0.00}
{"conformer": "2", "shape": "O1-C2-O3-H13 -176°; O1-C2-C4-C5 -27°; C8-C9-N10-O11 -138°; hydrogen bond O3-H···O11 1.70 Å", "delta_e_kcal_per_mol": 2.91}
{"conformer": "3", "shape": "O1-C2-O3-H13 -172°; O1-C2-C4-C5 -87°; C8-C9-N10-O11 17°", "delta_e_kcal_per_mol": 4.95}

## O=C(O)c1cnccc1-c1ccccc1

{"conformer": "1", "shape": "O1-C2-O3-H16 -2°; O1-C2-C4-C5 -38°; C8-C9-C10-C11 -51°", "delta_e_kcal_per_mol": 0.00}
{"conformer": "2", "shape": "O1-C2-O3-H16 2°; O1-C2-C4-C5 -149°; C8-C9-C10-C11 -125°", "delta_e_kcal_per_mol": 0.04}
{"conformer": "3", "shape": "O1-C2-O3-H16 176°; O1-C2-C4-C5 32°; C8-C9-C10-C11 53°", "delta_e_kcal_per_mol": 2.71}

## O=C(O)c1cnccc1Cc1ccccc1

{"conformer": "1", "shape": "O1-C2-O3-H17 0°; O1-C2-C4-C5 -179°; C8-C9-C10-C11 0°; C9-C10-C11-C12 -89°", "delta_e_kcal_per_mol": 0.00}
{"conformer": "2", "shape": "O1-C2-O3-H17 -1°; O1-C2-C4-C5 160°; C8-C9-C10-C11 106°; C9-C10-C11-C12 128°", "delta_e_kcal_per_mol": 0.05}
{"conformer": "3", "shape": "O1-C2-O3-H17 -1°; O1-C2-C4-C5 161°; C8-C9-C10-C11 -75°; C9-C10-C11-C12 98°", "delta_e_kcal_per_mol": 0.58}
{"conformer": "4", "shape": "O1-C2-O3-H17 3°; O1-C2-C4-C5 23°; C8-C9-C10-C11 -111°; C9-C10-C11-C12 -144°", "delta_e_kcal_per_mol": 1.39}

## O=C(O)c1cnccc1F

{"conformer": "1", "shape": "O1-C2-O3-H11 0°; O1-C2-C4-C5 0°", "delta_e_kcal_per_mol": 0.00}
{"conformer": "2", "shape": "O1-C2-O3-H11 0°; O1-C2-C4-C5 179°", "delta_e_kcal_per_mol": 0.44}
{"conformer": "3", "shape": "O1-C2-O3-H11 -180°; O1-C2-C4-C5 -1°", "delta_e_kcal_per_mol": 2.28}
{"conformer": "4", "shape": "O1-C2-O3-H11 -172°; O1-C2-C4-C5 -139°", "delta_e_kcal_per_mol": 6.36}

## O=C(O)c1cnccc1[N+](=O)[O-]

{"conformer": "1", "shape": "O1-C2-O3-H13 5°; O1-C2-C4-C5 40°; C8-C9-N10-O11 -135°", "delta_e_kcal_per_mol": 0.00}
{"conformer": "2", "shape": "O1-C2-O3-H13 0°; O1-C2-C4-C5 149°; C8-C9-N10-O11 120°", "delta_e_kcal_per_mol": 0.31}
{"conformer": "3", "shape": "O1-C2-O3-H13 -178°; O1-C2-C4-C5 -28°; C8-C9-N10-O11 -135°; hydrogen bond O3-H···O11 1.73 Å", "delta_e_kcal_per_mol": 3.48}
{"conformer": "4", "shape": "O1-C2-O3-H13 -174°; O1-C2-C4-C5 -97°; C8-C9-N10-O11 -156°", "delta_e_kcal_per_mol": 5.27}

## O=Cc1ccncc1-c1ccccc1

{"conformer": "1", "shape": "O1-C2-C3-C4 -16°; C7-C8-C9-C10 -50°", "delta_e_kcal_per_mol": 0.00}
{"conformer": "2", "shape": "O1-C2-C3-C4 1°; C7-C8-C9-C10 -90°", "delta_e_kcal_per_mol": 0.91}
{"conformer": "3", "shape": "O1-C2-C3-C4 180°; C7-C8-C9-C10 -89°", "delta_e_kcal_per_mol": 3.19}